**Bond dissociation enthalpy by substituent (calculated, gas phase, 298.15 K, ±3 kJ/mol)**

substituent  molecule                         product                                  bond dissociation enthalpy (kJ/mol)
vinyl        C=Cc1cccc(NC(=O)CC(N)=O)c1       C=Cc1cc[c]c(NC(=O)CC(N)=O)c1 + [H]       476.4
methylthio   CSc1cccc(NC(=O)CC(N)=O)c1        CSc1cc[c]c(NC(=O)CC(N)=O)c1 + [H]        478.4
ethyl        CCc1cccc(NC(=O)CC(N)=O)c1        CCc1cc[c]c(NC(=O)CC(N)=O)c1 + [H]        476.2
chloro       NC(=O)CC(=O)Nc1cccc(Cl)c1        NC(=O)CC(=O)Nc1[c]ccc(Cl)c1 + [H]        477.0
acetamido    CC(=O)Nc1cccc(NC(=O)CC(N)=O)c1   CC(=O)Nc1cc[c]c(NC(=O)CC(N)=O)c1 + [H]   478.2
tert-butyl   CC(C)(C)c1cccc(NC(=O)CC(N)=O)c1  CC(C)(C)c1cc[c]c(NC(=O)CC(N)=O)c1 + [H]  476.2
methoxy      COc1cccc(NC(=O)CC(N)=O)c1        COc1cc[c]c(NC(=O)CC(N)=O)c1 + [H]        479.7
isopropyl    CC(C)c1cccc(NC(=O)CC(N)=O)c1     CC(C)c1cc[c]c(NC(=O)CC(N)=O)c1 + [H]     476.1